Heats of reaction (computed, gas phase, 298.15 K, ±0.02 eV):

reaction                                               heat of reaction (eV)
CS(=O)(=O)CC(O)CO + ClCl ⇌ O=S(=O)(CCl)CC(O)CO + Cl    -0.982
CS(=O)(=O)CC(O)CO + ClCl ⇌ CS(=O)(=O)C(Cl)C(O)CO + Cl  -1.029
CS(=O)(=O)CC(O)CO ⇌ C=C(O)CS(C)(=O)=O + O              0.223
CS(=O)(=O)CC(O)CO + C ⇌ CCS(C)(=O)=O + OCCO            0.356
CSC(O)C(O)CCl ⇌ CSC(O)C(=O)CCl + [H][H]                0.791
CSC(O)C(O)CCl + ClCl ⇌ CSC(O)C(O)C(Cl)Cl + Cl          -1.147
CSC(O)C(O)CCl ⇌ CSC(O)=CCCl + O                        0.411
CSC(O)C(O)CCl ⇌ CSC=C(O)CCl + O                        0.265
N#CCC(O)C(O)C=O + ClCl ⇌ N#CCC(O)(Cl)C(O)C=O + Cl      -1.334
N#CCC(O)C(O)C=O ⇌ N#CCC(=O)C(O)C=O + [H][H]            0.920
N#CCC(O)C(O)C=O + O ⇌ NC(=O)CC(O)C(O)C=O               -0.890
N#CCC(O)C(O)C=O + ClCl ⇌ N#CCC(O)C(O)(Cl)C=O + Cl      -1.324
N#CCC(O)C(O)F ⇌ N#CCC(=O)C(O)F + [H][H]                0.970
N#CCC(O)C(O)F + C ⇌ C#N + CCC(O)C(O)F                  0.339
N#CCC(O)C(O)F + ClCl ⇌ N#CCC(O)(Cl)C(O)F + Cl          -1.309
N#CCC(O)C(O)F ⇌ N#CCC=C(O)F + O                        0.614
NC(=O)CC(O)CO + ClCl ⇌ NC(=O)C(Cl)C(O)CO + Cl          -1.074
NC(=O)CC(O)CO ⇌ C=C(O)CC(N)=O + O                      0.285
NC(=O)CC(O)CO + O ⇌ N + O=C(O)CC(O)CO                  0.094
NC(=O)CC(O)CO + C ⇌ CC(N)=O + CC(O)CO                  0.267
NCCC(O)C(O)CF ⇌ NCCC=C(O)CF + O                        0.344
NCCC(O)C(O)CF + ClCl ⇌ NCCC(O)C(O)C(F)Cl + Cl          -1.267
NCCC(O)C(O)CF + C ⇌ CC(O)CF + NCCCO                    0.338
NCCC(O)C(O)CF ⇌ NCC=CC(O)CF + O                        0.685
O=CC(O)C(O)CF + ClCl ⇌ O=CC(O)C(O)(Cl)CF + Cl          -1.388
O=CC(O)C(O)CF ⇌ O=CC(=O)C(O)CF + [H][H]                0.983
O=CC(O)C(O)CF + [H][H] ⇌ OCC(O)C(O)CF                  -0.824
O=CC(O)C(O)CF + C ⇌ CCF + O=CC(O)CO                    0.212
O=[N+]([O-])CC(O)CO ⇌ O=[N+]([O-])C=CCO + O            0.592
O=[N+]([O-])CC(O)CO + 3 [H][H] ⇌ NCC(O)CO + 2 O        -4.582
O=[N+]([O-])CC(O)CO ⇌ O=C(CO)C[N+](=O)[O-] + [H][H]    0.880
O=[N+]([O-])CC(O)CO ⇌ O=[N+]([O-])CC=CO + O            0.283